Computed conformers of O=C(O)C/C=C\c1cccc(CCO)c1 (gas phase, atoms numbered as in the SMILES, hydrogens last, ±0.4 kJ/mol):

conformer: shape | ΔE (kJ/mol)
1: O1-C2-O3-H16 -3°; O1-C2-C4-C5 139°; C2-C4-C5-C6 -39°; C5-C6-C7-C8 132°; C10-C11-C12-C13 -117°; hydrogen bond O14-H···O1 1.99 Å | 0.00
2: O1-C2-O3-H16 -1°; O1-C2-C4-C5 -28°; C2-C4-C5-C6 104°; C5-C6-C7-C8 134°; C10-C11-C12-C13 94° | 2.51
3: O1-C2-O3-H16 172°; O1-C2-C4-C5 -154°; C2-C4-C5-C6 50°; C5-C6-C7-C8 -136°; C10-C11-C12-C13 109°; hydrogen bond O14-H···O1 1.88 Å | 3.51
4: O1-C2-O3-H16 -1°; O1-C2-C4-C5 -23°; C2-C4-C5-C6 104°; C5-C6-C7-C8 -47°; C10-C11-C12-C13 -93° | 3.86
5: O1-C2-O3-H16 -1°; O1-C2-C4-C5 106°; C2-C4-C5-C6 -106°; C5-C6-C7-C8 40°; C10-C11-C12-C13 97° | 7.48